Computed conformers (isolated molecules, atoms numbered as in the SMILES, hydrogens last, ±0.1 kcal/mol)

OCNN[C@@H]1CC[C@@H]2[C@H]3CCC[C@H]3[C@@H](OC(F)(F)F)N[C@@H]21:

conformer	shape	energy above the lowest (kcal/mol)
1	H22-O1-C2-N3 -52°; O1-C2-N3-N4 -71°; C2-N3-N4-C5 -46°; N3-N4-C5-C6 -58°; C13-C14-O15-C16 -146°; C7 on C8 axial; C10 on C9 axial; C12 on C13 equatorial; O15 on C14 axial; C5 on C21 equatorial	0.00
2	H22-O1-C2-N3 -55°; O1-C2-N3-N4 58°; C2-N3-N4-C5 110°; N3-N4-C5-C6 -174°; C13-C14-O15-C16 -151°	0.35
3	H22-O1-C2-N3 57°; O1-C2-N3-N4 -178°; C2-N3-N4-C5 155°; N3-N4-C5-C6 -61°; C13-C14-O15-C16 -147°; C7 on C8 axial; C10 on C9 axial; C12 on C13 equatorial; O15 on C14 axial; C5 on C21 equatorial	1.18
4	H22-O1-C2-N3 -54°; O1-C2-N3-N4 -75°; C2-N3-N4-C5 169°; N3-N4-C5-C6 -167°; C13-C14-O15-C16 -149°; hydrogen bond N3-H···N20 2.21 Å	1.53
5	H22-O1-C2-N3 -53°; O1-C2-N3-N4 178°; C2-N3-N4-C5 -89°; N3-N4-C5-C6 -61°; C13-C14-O15-C16 -174°; C7 on C8 axial; C10 on C9 axial; C12 on C13 equatorial; O15 on C14 axial; C5 on C21 equatorial	1.75

O=C(O)[C@@H](S)CBr:

conformer	shape	energy above the lowest (kcal/mol)
1	O1-C2-O3-H8 1°; O1-C2-C4-S5 -79°; C2-C4-S5-H10 55°; C2-C4-C6-Br7 66°	0.00
2	O1-C2-O3-H8 1°; O1-C2-C4-S5 104°; C2-C4-S5-H10 62°; C2-C4-C6-Br7 59°	0.95
3	O1-C2-O3-H8 1°; O1-C2-C4-S5 -94°; C2-C4-S5-H10 -63°; C2-C4-C6-Br7 70°	1.93
4	O1-C2-O3-H8 0°; O1-C2-C4-S5 94°; C2-C4-S5-H10 -64°; C2-C4-C6-Br7 63°	2.26
5	O1-C2-O3-H8 -1°; O1-C2-C4-S5 -14°; C2-C4-S5-H10 50°; C2-C4-C6-Br7 -59°	2.47

12
O=C(O)[C@@H](S)CBr conformer 1, 0.00 kcal/mol
O 1.41 0.46 -1.11
C 0.92 -0.43 -0.48
O 1.34 -1.70 -0.53
C -0.23 -0.25 0.49
S 0.44 0.42 2.04
C -1.29 0.67 -0.08
Br -2.13 -0.15 -1.63
H 2.09 -1.72 -1.13
H -0.65 -1.22 0.75
H 1.02 1.48 1.46
H -2.07 0.85 0.65
H -0.85 1.60 -0.42

12
O=C(O)[C@@H](S)CBr conformer 2, 0.95 kcal/mol
O 1.19 0.85 -1.85
C 0.79 0.18 -0.93
O 1.52 -0.79 -0.34
C -0.58 0.30 -0.32
S -1.63 -1.08 -0.88
C -0.57 0.36 1.19
Br 0.47 1.88 1.81
H 2.37 -0.80 -0.79
H -1.04 1.19 -0.73
H -0.87 -2.05 -0.35
H -1.57 0.48 1.58
H -0.10 -0.52 1.62

12
O=C(O)[C@@H](S)CBr conformer 3, 1.93 kcal/mol
O 1.86 -0.48 0.21
C 0.92 -0.30 -0.51
O 0.97 -0.45 -1.85
C -0.47 0.08 -0.06
S -1.45 -1.45 0.13
C -0.44 0.76 1.29
Br 0.34 2.53 1.12
H 1.87 -0.73 -2.06
H -0.94 0.71 -0.80
H -1.40 -1.80 -1.16
H -1.44 0.91 1.68
H 0.18 0.22 1.99

12
O=C(O)[C@@H](S)CBr conformer 4, 2.26 kcal/mol
O 2.26 -0.02 -0.06
C 1.11 -0.32 0.17
O 0.76 -1.34 0.97
C -0.07 0.39 -0.43
S -0.59 -0.53 -1.93
C -1.28 0.47 0.47
Br -0.86 1.53 2.05
H 1.58 -1.74 1.29
H 0.25 1.38 -0.73
H 0.54 -0.30 -2.61
H -2.10 0.97 -0.02
H -1.59 -0.51 0.83

FC(F)[C@@H]1OC[C@@H]2CCCC[C@@H]21:

conformer	shape	energy above the lowest (kcal/mol)
1	F1-C2-C4-O5 -68°; C6 on C7 axial; C4 on C12 equatorial	0.00
2	F1-C2-C4-O5 62°; C6 on C7 axial; C4 on C12 equatorial	1.42
3	F1-C2-C4-O5 -62°; C6 on C7 equatorial; C4 on C12 axial	2.25
4	F1-C2-C4-O5 -67°; C6 on C7 axial; C4 on C12 equatorial	2.76
5	F1-C2-C4-O5 64°; C6 on C7 equatorial; C4 on C12 axial	3.24

FC(F)[C@@H]1OC[C@@H]2CCCC[C@H]21:

conformer	shape	energy above the lowest (kcal/mol)
1	F1-C2-C4-O5 -174°; C6 on C7 equatorial; C4 on C12 equatorial	0.00
2	F1-C2-C4-O5 59°; C6 on C7 equatorial; C4 on C12 equatorial	1.79
3	F1-C2-C4-O5 -176°	5.30
4	F1-C2-C4-O5 58°	7.14

FC(F)[C@@H]1OC[C@H]2CCCC[C@@H]21:

conformer	shape	energy above the lowest (kcal/mol)
1	F1-C2-C4-O5 72°; C6 on C7 equatorial; C4 on C12 equatorial	0.00
2	F1-C2-C4-O5 -60°; C6 on C7 equatorial; C4 on C12 equatorial	1.42

FC(F)[C@@H]1OC[C@H]2CCCC[C@H]21:

conformer	shape	energy above the lowest (kcal/mol)
1	F1-C2-C4-O5 -176°; C6 on C7 equatorial; C4 on C12 axial	0.00
2	F1-C2-C4-O5 72°; C6 on C7 axial; C4 on C12 equatorial	0.49
3	F1-C2-C4-O5 -178°; C6 on C7 axial; C4 on C12 equatorial	1.42
4	F1-C2-C4-O5 56°; C6 on C7 equatorial; C4 on C12 axial	1.65
5	F1-C2-C4-O5 71°	3.58